## Reaction energies (computed, isolated molecules, 298.15 K, ±0.6 kcal/mol)

reaction	heat of reaction (kcal/mol)	ΔG (kcal/mol)
O=C(CS)CC1CC1 + [H][H] (hydrogen) → OC(CS)CC1CC1	-15.8	-6.6
O=C(CS)CC1CC1 + [H][H] (hydrogen) → CCCCC(=O)CS	-36.8	-28.9
O=C(CS)CC1CC1 + CO (methanol) → COC(O)(CS)CC1CC1	-12.3	1.7
O=C(CS)CC1CC1 + CN (methylamine) → CN=C(CS)CC1CC1 + O (water)	-0.2	1.3